Calculated reaction energies (isolated molecules, 298.15 K, from a machine-learned potential, ±0.7 kcal/mol)

reaction: type | reaction enthalpy (kcal/mol) | Gibbs energy of reaction (kcal/mol)
N#Cc1ccc(Cl)[nH]1 + O[N+](=O)[O-] (nitric acid) → N#Cc1cc([N+](=O)[O-])c(Cl)[nH]1 + O (water): nitration of the aromatic ring with nitric acid | -24.3 | -22.9
N#Cc1ccc(Cl)[nH]1 + O[N+](=O)[O-] (nitric acid) → N#Cc1[nH]c(Cl)cc1[N+](=O)[O-] + O (water): nitration of the aromatic ring with nitric acid | -24.1 | -22.8
N#Cc1ccc(Cl)[nH]1 + ClCl (chlorine) → N#Cc1cc(Cl)c(Cl)[nH]1 + Cl (hydrogen chloride): chlorination of the aromatic ring | -25.1 | -24.7
NC(=O)c1ccc(-c2ccccc2)[nH]1 + O[N+](=O)[O-] (nitric acid) → NC(=O)c1[nH]c(-c2ccccc2)cc1[N+](=O)[O-] + O (water): nitration of the aromatic ring with nitric acid | -31.2 | -28.8
NC(=O)c1ccc(-c2ccccc2)[nH]1 + O (water) → N (ammonia) + O=C(O)c1ccc(-c2ccccc2)[nH]1: hydrolysis of the C(=O)-N bond | 1.1 | 1.7
NCc1ccc(C(N)=O)[nH]1 + ClCl (chlorine) → NCc1[nH]c(C(N)=O)cc1Cl + Cl (hydrogen chloride): chlorination of the aromatic ring | -27.8 | -27.4
NCc1ccc(C(N)=O)[nH]1 + O (water) → N (ammonia) + NCc1ccc(C(=O)O)[nH]1: hydrolysis of the C(=O)-N bond | 0.7 | 1.2
NCc1ccc(C(N)=O)[nH]1 + C (methane) → Cc1ccc(CN)[nH]1 + NC=O (formamide): exchange of groups with methane | 12.4 | 9.8
NCc1ccc(C(N)=O)[nH]1 + O[N+](=O)[O-] (nitric acid) → NCc1cc([N+](=O)[O-])c(C(N)=O)[nH]1 + O (water): nitration of the aromatic ring with nitric acid | -31.8 | -29.6